# Electron affinities of radicals, calculated (isolated molecules, 298.15 K, ±1.9 kJ/mol)

{"radical": "[NH]N1CCC(S)C1", "anion": "[NH-]N1CCC(S)C1", "electron_affinity_kj_per_mol": 38}
{"radical": "CC(C)(C)[C]1COC1=O", "anion": "CC(C)(C)[C-]1COC1=O", "electron_affinity_kj_per_mol": 174}
{"radical": "CSCC([NH])(O)CO", "anion": "CSCC([NH-])(O)CO", "electron_affinity_kj_per_mol": 182}
{"radical": "NN1CCC([S])C1", "anion": "NN1CCC([S-])C1", "electron_affinity_kj_per_mol": 218}
{"radical": "[CH2]C(=O)C(C#N)CCN", "anion": "[CH2-]C(=O)C(C#N)CCN", "electron_affinity_kj_per_mol": 229}
{"radical": "CSCC(N)(O)C[O]", "anion": "CSCC(N)(O)C[O-]", "electron_affinity_kj_per_mol": 253}
{"radical": "COc1ccc([S])nn1", "anion": "COc1ccc([S-])nn1", "electron_affinity_kj_per_mol": 263}
{"radical": "CC(=O)[C](C#N)CCN", "anion": "CC(=O)[C-](C#N)CCN", "electron_affinity_kj_per_mol": 264}
{"radical": "CSCC(N)([O])CO", "anion": "CSCC(N)([O-])CO", "electron_affinity_kj_per_mol": 269}